Computed positions (bohr) and forces (hartree/bohr, ±0.00018), one bond to hydrogen stretched or pressed. Atoms in the order of the SMILES, hydrogens last

molecule	bond	relaxed length (bohr)	length (bohr)	force on H, away from its neighbour (hartree/bohr)	energy above the relaxed shape (hartree)
OCCC[C@H](O)CO	C7–H18	2.055	2.466	-0.0781	0.0196
COC/C=C/C=C\C=C/CN	C1–H13	2.066	2.685	-0.0822	0.0347
CC(=O)OC[Si](C)(C)C	C7–H16	2.062	1.896	0.0720	0.0054
C/N=C(/CO)c1ccc(N)cc1	N10–H21	1.901	2.470	-0.1087	0.0423
C=C[C@H](OC(C)=O)S/C=C\[N+](=O)[O-]	C1–H14	2.041	2.651	-0.0950	0.0391
C=C[C@H](S/C=C/CC#N)C(N)=O	C6–H18	2.047	2.250	-0.0534	0.0060
O=C(Cc1ccc([N+](=O)[O-])cc1)NCO	C3–H17	2.061	2.473	-0.0761	0.0193

# OCCC[C@H](O)CO

{"atoms": ["O", "C", "C", "C", "C", "O", "C", "O", "H", "H", "H", "H", "H", "H", "H", "H", "H", "H", "H", "H"],
 "positions": [[-3.051, -1.057, -2.817], [-3.191, 1.553, -2.285], [-2.08, 2.278, 0.267], [0.807, 2.234, 0.455], [2.153, -0.304, 0.393], [2.142, -1.289, -2.118], [1.066, -2.269, 2.171], [2.446, -4.573, 1.947], [-1.276, -1.457, -2.974], [-5.193, 2.03, -2.301], [-2.273, 2.661, -3.776], [-2.681, 4.213, 0.67], [-2.932, 1.089, 1.721], [1.352, 3.139, 2.228], [1.61, 3.388, -1.057], [4.127, 0.032, 0.938], [2.733, -3.008, -1.983], [-1.25, -2.806, 1.516], [1.07, -1.573, 4.114], [4.038, -4.37, 2.786]],
 "forces": [[-0.0001, -0.0003, -0.0005], [-0.0003, 0.0005, 0.0007], [-0.0001, 0.0002, -0.0006], [-0.0002, 0.0002, 0.0004], [-0.0047, -0.0024, -0.0022], [0.0007, 0.0006, 0.0], [-0.0618, -0.0174, -0.0185], [-0.0052, 0.0021, -0.0016], [-0.0002, 0.0, 0.0002], [0.0001, 0.0, -0.0002], [0.0, -0.0001, -0.0001], [0.0002, 0.0002, 0.0], [0.0001, 0.0002, 0.0], [0.0001, 0.0002, 0.0001], [0.0, 0.0, 0.0], [0.0, -0.0006, 0.0007], [-0.0001, 0.0002, 0.0], [0.0735, 0.0169, 0.0204], [-0.003, -0.001, -0.0002], [0.001, 0.0007, 0.0013]]}

# COC/C=C/C=C\C=C/CN

{"atoms": ["C", "O", "C", "C", "C", "C", "C", "C", "C", "C", "N", "H", "H", "H", "H", "H", "H", "H", "H", "H", "H", "H", "H", "H", "H", "H"],
 "positions": [[0.292, 7.616, -4.94], [-0.338, 5.492, -3.465], [-2.903, 5.513, -2.782], [-3.54, 3.236, -1.249], [-1.89, 1.422, -0.62], [-2.613, -0.762, 0.866], [-1.084, -2.678, 1.585], [1.591, -2.872, 1.023], [3.113, -4.795, 1.69], [2.398, -7.099, 3.177], [3.516, -7.202, 5.712], [-0.055, 9.374, -3.907], [-1.122, 7.666, -7.222], [2.29, 7.478, -5.384], [-3.341, 7.232, -1.698], [-4.095, 5.565, -4.483], [-5.491, 3.1, -0.637], [0.041, 1.607, -1.26], [-4.579, -0.846, 1.438], [-1.929, -4.182, 2.684], [2.436, -1.319, -0.006], [5.093, -4.662, 1.175], [0.358, -7.25, 3.378], [3.011, -8.788, 2.167], [3.093, -5.589, 6.651], [5.424, -7.247, 5.577]],
 "forces": [[-0.0363, -0.0069, -0.05], [0.0007, 0.0094, -0.0104], [-0.0028, -0.0001, 0.002], [0.0014, 0.0, 0.0], [-0.0007, 0.0002, 0.0001], [0.0004, -0.0004, 0.0001], [-0.0007, -0.0002, 0.0001], [-0.0003, 0.0006, 0.0001], [0.0004, -0.0005, 0.0004], [-0.0001, -0.0001, -0.0002], [0.0002, 0.0005, 0.0001], [-0.0048, -0.0006, -0.0053], [0.0434, -0.0004, 0.0698], [-0.0025, -0.0011, -0.0054], [0.0003, -0.0004, -0.0006], [0.0013, 0.0003, -0.0003], [-0.0004, 0.0, 0.0], [0.0001, -0.0001, 0.0], [0.0001, 0.0001, -0.0001], [0.0001, 0.0003, -0.0002], [0.0, 0.0, -0.0002], [0.0, -0.0001, 0.0], [0.0001, 0.0001, 0.0001], [0.0, 0.0, -0.0001], [0.0001, -0.0003, -0.0001], [-0.0001, 0.0, 0.0]]}

# CC(=O)OC[Si](C)(C)C

{"atoms": ["C", "C", "O", "O", "C", "Si", "C", "C", "C", "H", "H", "H", "H", "H", "H", "H", "H", "H", "H", "H", "H", "H", "H"],
 "positions": [[1.257, -6.21, -3.135], [2.473, -3.724, -2.522], [4.599, -3.127, -3.06], [0.858, -2.207, -1.268], [1.86, 0.246, -0.593], [-0.697, 2.033, 1.133], [-1.588, 0.219, 4.019], [0.631, 5.184, 1.992], [-3.471, 2.383, -1.008], [-0.398, -5.899, -4.316], [0.625, -7.121, -1.402], [2.605, -7.402, -4.11], [2.469, 1.219, -2.31], [3.55, -0.014, 0.563], [-3.051, 1.196, 5.092], [-0.095, -0.027, 5.162], [-2.309, -1.642, 3.51], [-0.768, 6.311, 3.002], [2.283, 4.999, 3.212], [1.197, 6.247, 0.318], [-4.989, 3.434, -0.094], [-2.96, 3.387, -2.735], [-4.212, 0.537, -1.545]],
 "forces": [[-0.0008, 0.0001, 0.0005], [-0.0008, -0.0003, 0.0001], [0.0006, 0.0003, -0.0001], [0.0005, 0.0002, -0.0001], [-0.0003, 0.0, -0.0001], [-0.0012, -0.0007, -0.0004], [-0.0537, 0.0087, -0.0409], [0.0008, 0.0002, -0.0001], [0.0002, 0.0001, -0.0005], [0.0003, 0.0, 0.0002], [0.0001, 0.0002, -0.0004], [0.0002, -0.0004, -0.0003], [0.0, -0.0001, 0.0002], [0.0001, 0.0, 0.0], [-0.001, 0.0001, -0.0011], [0.0568, -0.0091, 0.0433], [-0.0011, 0.0004, -0.0009], [-0.0003, 0.0003, 0.0002], [-0.0002, 0.0, -0.0002], [-0.0001, -0.0002, 0.0002], [-0.0002, 0.0001, 0.0002], [-0.0001, 0.0, 0.0001], [0.0001, 0.0, 0.0]]}

# C/N=C(/CO)c1ccc(N)cc1

{"atoms": ["C", "N", "C", "C", "O", "C", "C", "C", "C", "N", "C", "C", "H", "H", "H", "H", "H", "H", "H", "H", "H", "H", "H", "H"],
 "positions": [[-2.945, 4.338, 1.705], [-0.468, 3.948, 2.809], [0.955, 2.145, 2.093], [3.523, 2.004, 3.339], [3.924, 4.005, 5.019], [0.358, 0.139, 0.227], [-1.759, -1.406, 0.527], [-2.285, -3.328, -1.172], [-0.702, -3.753, -3.243], [-1.289, -5.602, -5.021], [1.416, -2.21, -3.556], [1.943, -0.309, -1.833], [-3.256, 3.299, -0.047], [-3.179, 6.351, 1.352], [-4.389, 3.79, 3.069], [3.659, 0.185, 4.317], [4.977, 2.002, 1.868], [2.35, 4.945, 4.99], [-2.999, -1.117, 2.126], [-3.933, -4.508, -0.904], [0.639, -6.419, -6.331], [-2.344, -7.035, -4.356], [2.653, -2.507, -5.159], [3.598, 0.859, -2.114]],
 "forces": [[-0.0004, 0.0008, 0.0002], [0.0002, -0.0005, -0.0001], [-0.0002, 0.0003, 0.0002], [-0.0002, 0.0001, -0.0002], [0.0005, -0.0004, -0.0001], [-0.0004, 0.0002, 0.0007], [-0.0002, 0.0005, -0.0004], [-0.0007, -0.0013, -0.0004], [0.0074, -0.0026, -0.0026], [0.0738, -0.0254, -0.0586], [-0.0002, 0.001, 0.0006], [0.0006, 0.0005, -0.0006], [0.0001, -0.0003, -0.0002], [0.0001, -0.0003, 0.0], [0.0001, -0.0001, 0.0], [0.0, 0.0001, 0.0001], [0.0002, 0.0, 0.0001], [-0.0005, 0.0002, 0.0], [0.0, 0.0, 0.0], [-0.0001, -0.0002, 0.0004], [-0.0834, 0.0335, 0.0614], [0.0038, -0.0054, -0.0008], [-0.0002, -0.0005, 0.0004], [-0.0003, -0.0003, 0.0]]}

# C=C[C@H](OC(C)=O)S/C=C\[N+](=O)[O-]

{"atoms": ["C", "C", "C", "O", "C", "C", "O", "S", "C", "C", "N", "O", "O", "H", "H", "H", "H", "H", "H", "H", "H", "H"],
 "positions": [[2.246, -5.331, 2.823], [0.236, -3.823, 2.868], [-0.34, -1.845, 0.936], [1.465, -2.003, -1.056], [0.667, -1.352, -3.393], [2.78, -1.556, -5.26], [-1.458, -0.681, -3.859], [-0.181, 1.208, 2.535], [-2.341, 2.878, 0.738], [-3.033, 5.294, 1.031], [-1.999, 6.866, 2.979], [-0.424, 5.927, 4.409], [-2.755, 9.051, 3.091], [4.037, -5.195, 0.873], [2.534, -6.708, 4.299], [-1.122, -3.931, 4.393], [-2.234, -2.076, 0.165], [4.184, -0.117, -4.829], [3.69, -3.391, -5.101], [2.047, -1.271, -7.151], [-3.198, 1.843, -0.804], [-4.396, 6.242, -0.139]],
 "forces": [[0.0547, 0.0046, -0.0604], [0.0058, 0.0007, -0.0064], [0.0004, 0.0008, -0.0015], [-0.0012, 0.0012, -0.0005], [-0.0007, 0.0004, 0.0007], [-0.0004, -0.0001, 0.0], [0.0002, -0.0001, -0.0002], [-0.0001, 0.0, 0.0001], [-0.0004, -0.0002, -0.0004], [0.0004, -0.0005, 0.0004], [0.0001, 0.0007, 0.0001], [-0.0003, 0.0001, -0.0003], [0.0002, -0.0006, 0.0001], [-0.0641, -0.0048, 0.07], [0.0043, -0.0013, -0.0025], [0.0006, -0.0011, 0.0008], [0.0001, -0.0001, 0.0001], [0.0002, 0.0001, 0.0], [0.0, -0.0001, -0.0001], [0.0001, -0.0001, 0.0], [0.0003, 0.0001, 0.0002], [-0.0003, 0.0003, -0.0003]]}

# C=C[C@H](S/C=C/CC#N)C(N)=O

{"atoms": ["C", "C", "C", "S", "C", "C", "C", "C", "N", "C", "N", "O", "H", "H", "H", "H", "H", "H", "H", "H", "H", "H"],
 "positions": [[-3.31, 1.638, -3.145], [-1.483, 3.027, -2.111], [1.15, 2.087, -1.791], [1.846, 1.398, 1.541], [-0.22, -1.136, 2.009], [0.273, -3.004, 3.629], [-1.548, -5.102, 4.242], [-3.831, -5.035, 2.688], [-5.61, -4.939, 1.425], [3.101, 4.015, -2.71], [5.549, 3.301, -2.403], [2.483, 5.975, -3.721], [-5.213, 2.353, -3.317], [-2.947, -0.242, -3.861], [-1.852, 4.913, -1.416], [1.433, 0.336, -2.841], [-1.998, -1.038, 0.993], [2.235, -3.073, 4.729], [-2.111, -5.009, 6.224], [-0.639, -6.932, 3.973], [6.883, 4.585, -2.82], [5.987, 1.88, -1.226]],
 "forces": [[0.0003, 0.0003, 0.0001], [-0.0003, 0.0002, -0.0001], [-0.0001, 0.0, 0.0003], [-0.0002, 0.0, 0.0], [0.0026, -0.0003, 0.0016], [0.0425, -0.0012, 0.0235], [0.0015, -0.0002, 0.0011], [0.0007, 0.0003, 0.0002], [-0.0006, 0.0, -0.0004], [0.0, 0.0004, -0.0005], [0.0004, 0.0002, 0.0001], [-0.0001, -0.0002, 0.0002], [-0.0002, 0.0001, 0.0], [0.0001, -0.0003, -0.0001], [0.0, -0.0001, 0.0], [0.0, -0.0002, -0.0002], [-0.0001, -0.0003, 0.0002], [-0.0465, 0.0018, -0.0261], [0.0, 0.0, 0.0], [0.0, -0.0001, 0.0], [-0.0003, -0.0002, 0.0], [0.0, -0.0001, 0.0]]}

# O=C(Cc1ccc([N+](=O)[O-])cc1)NCO

{"atoms": ["O", "C", "C", "C", "C", "C", "C", "N", "O", "O", "C", "C", "N", "C", "O", "H", "H", "H", "H", "H", "H", "H", "H", "H", "H"],
 "positions": [[3.143, 0.847, -3.4], [0.9, 1.369, -3.531], [-1.148, -0.569, -3.0], [-1.03, -1.511, -0.316], [-3.009, -1.021, 1.351], [-2.922, -1.871, 3.833], [-0.82, -3.22, 4.609], [-0.714, -4.143, 7.223], [-2.482, -3.622, 8.617], [1.136, -5.376, 7.848], [1.184, -3.737, 3.002], [1.068, -2.871, 0.531], [0.105, 3.716, -4.189], [1.981, 5.677, -4.527], [3.229, 6.31, -2.281], [-3.013, 0.205, -3.398], [-0.751, -2.44, -4.568], [-4.641, 0.028, 0.71], [-4.436, -1.509, 5.149], [2.783, -4.795, 3.69], [2.619, -3.223, -0.748], [-1.704, 4.197, -3.88], [1.028, 7.366, -5.195], [3.313, 5.016, -5.95], [4.249, 4.87, -1.843]],
 "forces": [[0.0, 0.0008, 0.0006], [0.0014, -0.0045, -0.0028], [0.011, -0.0494, -0.0399], [0.0014, -0.0027, -0.0035], [-0.0003, 0.0003, -0.0007], [0.0002, 0.0, 0.0007], [-0.0006, 0.0001, 0.0002], [-0.0006, 0.0003, 0.0007], [0.0006, -0.0002, -0.0007], [0.0, 0.0, 0.0], [0.0004, 0.0004, -0.001], [0.0, 0.0, 0.0014], [-0.0012, -0.0004, 0.0001], [0.0002, -0.0002, 0.0], [-0.0003, 0.0007, 0.0], [0.0, -0.0026, -0.0023], [-0.0124, 0.0581, 0.0476], [-0.0003, 0.0001, -0.0001], [0.0002, -0.0001, -0.0002], [0.0001, -0.0001, 0.0001], [-0.0001, -0.0001, -0.0004], [0.0001, 0.0001, -0.0001], [0.0, -0.0001, 0.0002], [-0.0001, 0.0001, 0.0001], [0.0004, -0.0005, 0.0]]}